Reaction enthalpies from bond strengths (calculated, isolated molecules, 298.15 K, bond dissociation enthalpies in kJ/mol, from a machine-learned potential, ±2 kJ/mol)

C#CC(=O)CCC(=O)Br + [H][H] -> O=CCCC(=O)Br + C#C: ΔH -15 kJ/mol
  broken: C-C in C#CC(=O)CCC(=O)Br 486, H-H in [H][H] 435
  formed: C-H in O=CCCC(=O)Br 379, C-H in C#C 557

CN1CCC(C#N)C1 + ClCl -> Cl + CN1CC(Cl)C(C#N)C1: ΔH -117 kJ/mol
  broken: H-C in CN1CCC(C#N)C1 414, Cl-Cl in ClCl 242
  formed: H-Cl in Cl 431, C-Cl in CN1CC(Cl)C(C#N)C1 342

CC#CCN(C)C=CC1CCC1 + Br -> BrC1CCC1 + C=CN(C)CC#CC: ΔH 18 kJ/mol
  broken: C-C in CC#CCN(C)C=CC1CCC1 433, Br-H in Br 365
  formed: C-Br in BrC1CCC1 306, C-H in C=CN(C)CC#CC 474

C=CCC(C#N)c1ccccc1 + Cl -> Clc1ccccc1 + C=CCCC#N: ΔH 31 kJ/mol
  broken: C-C in C=CCC(C#N)c1ccccc1 396, Cl-H in Cl 431
  formed: C-Cl in Clc1ccccc1 405, C-H in C=CCCC#N 391

CC(=O)CC(O)(C#N)CCl + N -> CC(=O)CC(O)(C#N)CN + Cl: ΔH -1 kJ/mol
  broken: C-Cl in CC(=O)CC(O)(C#N)CCl 356, N-H in N 449
  formed: C-N in CC(=O)CC(O)(C#N)CN 375, Cl-H in Cl 431

C=Cc1cnccc1NC(C)=O + Br -> CC(=O)Nc1ccncc1Br + C=C: ΔH 36 kJ/mol
  broken: C-C in C=Cc1cnccc1NC(C)=O 482, Br-H in Br 365
  formed: C-Br in CC(=O)Nc1ccncc1Br 349, C-H in C=C 462

NC(=O)CSCCl + Br -> ClCSCBr + NC=O: ΔH 42 kJ/mol
  broken: C-C in NC(=O)CSCCl 337, Br-H in Br 365
  formed: C-Br in ClCSCBr 267, C-H in NC=O 393